Computed conformers of CC[Si](C)(C)c1c(C(C)=O)ccc(C)c1NC(C)=O (isolated molecules, atoms numbered as in the SMILES, hydrogens last, ±0.1 kcal/mol)

conformer: shape | ΔE (kcal/mol)
1: C1-C2-Si3-C4 176°; C2-Si3-C6-C7 -140°; C6-C7-C8-C9 156°; C13-C15-N16-C17 61°; C15-N16-C17-C18 176° | 0.00
2: C1-C2-Si3-C4 -38°; C2-Si3-C6-C7 144°; C6-C7-C8-C9 -156°; C13-C15-N16-C17 -64°; C15-N16-C17-C18 -177° | 1.29
3: C1-C2-Si3-C4 72°; C2-Si3-C6-C7 -40°; C6-C7-C8-C9 160°; C13-C15-N16-C17 -115°; C15-N16-C17-C18 171° | 1.78
4: C1-C2-Si3-C4 -58°; C2-Si3-C6-C7 -98°; C6-C7-C8-C9 -153°; C13-C15-N16-C17 -68°; C15-N16-C17-C18 -4° | 2.30